Geometry (computed, gas phase, Å, at the energy minimum)

CC(=O)C(O)(O)CCC#N, C6H9NO3

Rotational constants (GHz): 2.545, 0.699, 0.649

19
C6H9NO3
H -3.238 -1.164 -0.709
C 0.355 0.275 0.726
H 0.877 -1.979 -1.267
H -2.479 0.455 -0.789
H -2.460 -0.454 0.717
O 0.037 0.743 -1.569
H 1.737 1.796 0.068
C 0.170 -0.330 -0.654
C -2.414 -0.546 -0.369
O 1.254 -1.128 -0.992
H 0.349 0.417 -2.418
C 1.883 1.597 2.139
N 2.004 2.055 3.193
O -1.021 -2.321 -1.156
H -0.459 0.970 0.927
C -1.115 -1.183 -0.750
H 0.316 -0.523 1.468
C 1.694 1.006 0.815
H 2.511 0.315 0.617

C[C@H](c1ncncn1)[C@H]1CCSCO1, C9H13N3OS

Rotational constants (GHz): 1.406, 0.333, 0.301

27
C9H13N3OS
N 2.274 -2.808 1.843
H -0.815 -0.723 -2.780
H -2.748 2.520 -1.838
C 2.938 -2.109 0.925
H 0.601 0.919 1.396
O -1.211 1.286 -1.412
H 0.889 2.059 0.075
C -0.334 -1.321 -2.011
H 0.377 -1.997 -2.485
H -1.091 -1.917 -1.502
C 0.379 -0.410 -1.012
C 1.066 -1.252 0.023
H -1.357 -0.000 0.188
H 1.150 0.165 -1.526
H -2.963 1.533 -0.368
S -1.678 3.513 0.027
H 0.359 -3.207 2.495
C 0.952 -2.662 1.772
H -0.325 3.177 1.933
N 0.293 -1.909 0.897
N 2.400 -1.319 -0.003
H -1.600 1.961 1.856
C -2.250 2.114 -0.962
C -0.849 2.492 1.269
C 0.115 1.511 0.617
C -0.588 0.569 -0.352
H 4.017 -2.186 0.934